Calculated heats of reaction (gas phase, 298.15 K, ±3 kJ/mol)

| reaction | reaction enthalpy (kJ/mol) | ΔG (kJ/mol) | log10 K |
| --- | --- | --- | --- |
| O=C(O)Cc1cccc(Br)c1 + CO (methanol) → COC(=O)Cc1cccc(Br)c1 + O (water) | -22 | -16 | 2.9 |
| O=C(O)Cc1cccc(Br)c1 + C (methane) → CC(=O)O (acetic acid) + Cc1cccc(Br)c1 | 2 | -12 | 2.0 |
| CCCC=Cc1ccc(Cl)cc1 + BrBr (bromine) → CCCC(Br)C(Br)c1ccc(Cl)cc1 | -108 | -55 | 9.6 |
| CCCC=Cc1ccc(Cl)cc1 + O[N+](=O)[O-] (nitric acid) → CCCC=Cc1ccc(Cl)cc1[N+](=O)[O-] + O (water) | -109 | -101 | 17.6 |
| CC(=O)Oc1nccc(C(C)C)n1 + ClCl (chlorine) → CC(=O)Oc1nccc(C(C)(C)Cl)n1 + Cl (hydrogen chloride) | -129 | -124 | 21.7 |
| CC(=O)Oc1nccc(C(C)C)n1 + O (water) → CC(=O)O (acetic acid) + CC(C)c1ccnc(O)n1 | -31 | -36 | 6.2 |
| CN=C(C)[Si](C)(C)C + [H][H] (hydrogen) → CNC(C)[Si](C)(C)C | -83 | -43 | 7.5 |
| CN=C(C)[Si](C)(C)C + ClCl (chlorine) → CN=C(CCl)[Si](C)(C)C + Cl (hydrogen chloride) | -114 | -107 | 18.7 |
| CC=C=CF + BrBr (bromine) → CC(Br)C(Br)=CF | -167 | -117 | 20.5 |
| CC=C=CF + C=CC=C (1,3-butadiene) → CC=C1CC=CCC1F | -240 | -178 | 31.3 |
| NNc1ncnc(C(F)(F)F)n1 + C (methane) → Cc1ncnc(NN)n1 + FC(F)F (fluoroform) | -11 | -21 | 3.8 |
| NNc1ncnc(C(F)(F)F)n1 + ClCl (chlorine) → NNc1nc(Cl)nc(C(F)(F)F)n1 + Cl (hydrogen chloride) | -124 | -121 | 21.3 |
| C[N+](C)([O-])CCc1ccco1 + O[N+](=O)[O-] (nitric acid) → C[N+](C)([O-])CCc1cc([N+](=O)[O-])co1 + O (water) | -113 | -107 | 18.8 |
| C[N+](C)([O-])CCc1ccco1 + C (methane) → CC[N+](C)(C)[O-] + Cc1ccco1 (2-methylfuran) | 11 | 0 | -0.0 |
| CC#CCC(Cl)CO + ClCl (chlorine) → CC#CCC(Cl)(Cl)CO + Cl (hydrogen chloride) | -117 | -113 | 19.8 |
| CC#CCC(Cl)CO → CC#CCC=CO + Cl (hydrogen chloride) | 60 | 14 | -2.4 |